Enthalpies of isomers (computed, isolated molecules, 298.15 K)

C15H16N2O3S2 (±0.3 kcal/mol):

isomer: enthalpy above the lowest of these (kcal/mol)
O=C(O[C@@H]1CCCC[C@H]2SCS[C@H]12)c1cccc2onnc12: 0.0
O=C(O[C@@H]1CCCC[C@@H]2SCS[C@H]21)c1cccc2onnc12: 0.7
O=C(O[C@@H]1CCCC[C@H]2SCS[C@@H]12)c1cccc2onnc12: 0.8
O=C(O[C@@H]1CCCC[C@@H]2SCS[C@@H]21)c1cccc2onnc12: 2.1

C14H13NO3 (±0.3 kcal/mol):

C=CO[C@@H](C#CC)/C=C/c1ccc([N+](=O)[O-])cc1: 0.0
C=CO[C@@H](C#CC)/C=C\c1ccc([N+](=O)[O-])cc1: 1.4

C11H20O (±0.5 kcal/mol):

CC(=O)[C@@H]1CC[C@H](C(C)(C)C)C1: 0.0
CC(=O)C[C@@H]1CC[C@H](C(C)C)C1: 1.1
OCC[C@@H]1CC[C@H](C2CCC2)C1: 27.4
COC[C@@H]1CC[C@H](C2CCC2)C1: 36.4
CC(C)(C)/C=C(\CCO)C1CC1: 41.7
COC/C=C(\C1CC1)C(C)(C)C: 53.2

C5H8O4 (±0.19 kcal/mol):

O=C1O[C@@H](O)C[C@@H]1CO: 0.0
O=C1O[C@@H](O)C[C@H]1CO: 0.3